**Bond dissociation enthalpies, calculated (isolated molecules, 298.15 K, from a machine-learned potential, ±0.02 eV)**

CSCOC(=O)NCC1CC1

| bond | radicals formed | bond dissociation enthalpy (eV) |
| --- | --- | --- |
| C-S | [CH3] + O=C(NCC1CC1)OC[S] | 3.184 |
| C-S | C[S] + [CH2]OC(=O)NCC1CC1 | 3.123 |
| C-O | [CH2]SC + [O]C(=O)NCC1CC1 | 3.509 |
| C-O | CSC[O] + O=[C]NCC1CC1 | 4.189 |
| C-N | CSCO[C]=O + [NH]CC1CC1 | 4.421 |
| C-N | CSCOC([NH])=O + [CH2]C1CC1 | 4.081 |
| C-C | [CH2]NC(=O)OCSC + [CH]1CC1 | 4.038 |
| C-H | [CH2]SCOC(=O)NCC1CC1 + [H] | 4.097 |
| C-H | CS[CH]OC(=O)NCC1CC1 + [H] | 4.111 |
| N-H | CSCOC(=O)[N]CC1CC1 + [H] | 4.705 |
| C-H | CSCOC(=O)N[CH]C1CC1 + [H] | 4.024 |
| C-H | CSCOC(=O)NC[C]1CC1 + [H] | 4.622 |
| C-H | CSCOC(=O)NCC1[CH]C1 + [H] | 4.734 |

CSCOC(=O)NCCc1ccccc1

| bond | radicals formed | bond dissociation enthalpy (eV) |
| --- | --- | --- |
| C-S | [CH3] + O=C(NCCc1ccccc1)OC[S] | 3.127 |
| C-S | C[S] + [CH2]OC(=O)NCCc1ccccc1 | 3.095 |
| C-O | [CH2]SC + [O]C(=O)NCCc1ccccc1 | 3.488 |
| C-O | CSC[O] + O=[C]NCCc1ccccc1 | 4.177 |
| C-N | CSCO[C]=O + [NH]CCc1ccccc1 | 4.438 |
| C-N | CSCOC([NH])=O + [CH2]Cc1ccccc1 | 4.235 |
| C-C | [CH2]NC(=O)OCSC + [CH2]c1ccccc1 | 3.138 |
| C-C | [CH2]CNC(=O)OCSC + [c]1ccccc1 | 4.509 |
| C-H | [CH2]SCOC(=O)NCCc1ccccc1 + [H] | 4.106 |
| C-H | CS[CH]OC(=O)NCCc1ccccc1 + [H] | 4.068 |
| N-H | CSCOC(=O)[N]CCc1ccccc1 + [H] | 4.730 |
| C-H | CSCOC(=O)N[CH]Cc1ccccc1 + [H] | 4.091 |
| C-H | CSCOC(=O)NC[CH]c1ccccc1 + [H] | 3.855 |
| C-H | CSCOC(=O)NCCc1[c]cccc1 + [H] | 4.840 |
| C-H | CSCOC(=O)NCCc1c[c]ccc1 + [H] | 4.880 |
| C-H | CSCOC(=O)NCCc1cc[c]cc1 + [H] | 4.864 |

CSCOC(=O)NCCl

| bond | radicals formed | bond dissociation enthalpy (eV) |
| --- | --- | --- |
| C-S | [CH3] + O=C(NCCl)OC[S] | 3.164 |
| C-S | C[S] + [CH2]OC(=O)NCCl | 3.112 |
| C-O | [CH2]SC + [O]C(=O)NCCl | 3.555 |
| C-O | CSC[O] + O=[C]NCCl | 4.235 |
| C-N | CSCO[C]=O + [NH]CCl | 4.372 |
| C-N | CSCOC([NH])=O + [CH2]Cl | 4.114 |
| C-Cl | [CH2]NC(=O)OCSC + [Cl] | 3.395 |
| C-H | [CH2]SCOC(=O)NCCl + [H] | 4.132 |
| C-H | CS[CH]OC(=O)NCCl + [H] | 4.096 |
| N-H | CSCOC(=O)[N]CCl + [H] | 4.777 |
| C-H | CSCOC(=O)N[CH]Cl + [H] | 4.118 |

CSCOC(=O)NCF

| bond | radicals formed | bond dissociation enthalpy (eV) |
| --- | --- | --- |
| C-S | [CH3] + O=C(NCF)OC[S] | 3.163 |
| C-S | C[S] + [CH2]OC(=O)NCF | 3.111 |
| C-O | [CH2]SC + [O]C(=O)NCF | 3.542 |
| C-O | CSC[O] + O=[C]NCF | 4.222 |
| C-N | CSCO[C]=O + [NH]CF | 4.365 |
| C-N | CSCOC([NH])=O + [CH2]F | 4.396 |
| C-F | [CH2]NC(=O)OCSC + [F] | 4.754 |
| C-H | [CH2]SCOC(=O)NCF + [H] | 4.133 |
| C-H | CS[CH]OC(=O)NCF + [H] | 4.148 |
| N-H | CSCOC(=O)[N]CF + [H] | 4.785 |
| C-H | CSCOC(=O)N[CH]F + [H] | 4.333 |

CSCOC(=O)NCN(C)C

| bond | radicals formed | bond dissociation enthalpy (eV) |
| --- | --- | --- |
| C-S | [CH3] + CN(C)CNC(=O)OC[S] | 3.193 |
| C-S | C[S] + [CH2]OC(=O)NCN(C)C | 3.145 |
| C-O | [CH2]SC + CN(C)CNC([O])=O | 3.532 |
| C-O | CSC[O] + CN(C)CN[C]=O | 4.200 |
| C-N | CSCO[C]=O + CN(C)C[NH] | 4.467 |
| C-N | CSCOC([NH])=O + [CH2]N(C)C | 3.974 |
| C-N | [CH2]NC(=O)OCSC + C[N]C | 3.340 |
| C-N | C[N]CNC(=O)OCSC + [CH3] | 3.497 |
| C-H | [CH2]SCOC(=O)NCN(C)C + [H] | 4.145 |
| C-H | CS[CH]OC(=O)NCN(C)C + [H] | 4.148 |
| N-H | CSCOC(=O)[N]CN(C)C + [H] | 4.712 |
| C-H | CSCOC(=O)N[CH]N(C)C + [H] | 4.090 |
| C-H | [CH2]N(C)CNC(=O)OCSC + [H] | 4.133 |

CSCOC(=O)NCNC(C)=O

| bond | radicals formed | bond dissociation enthalpy (eV) |
| --- | --- | --- |
| C-S | [CH3] + CC(=O)NCNC(=O)OC[S] | 3.173 |
| C-S | C[S] + [CH2]OC(=O)NCNC(C)=O | 3.110 |
| C-O | [CH2]SC + CC(=O)NCNC([O])=O | 3.532 |
| C-O | CSC[O] + CC(=O)NCN[C]=O | 4.211 |
| C-N | CSCO[C]=O + CC(=O)NC[NH] | 4.499 |
| C-N | CSCOC([NH])=O + [CH2]NC(C)=O | 4.069 |
| C-N | [CH2]NC(=O)OCSC + CC([NH])=O | 4.050 |
| C-N | CSCOC(=O)NC[NH] + C[C]=O | 4.295 |
| C-C | CSCOC(=O)NCN[C]=O + [CH3] | 3.898 |
| C-H | [CH2]SCOC(=O)NCNC(C)=O + [H] | 4.112 |
| C-H | CS[CH]OC(=O)NCNC(C)=O + [H] | 4.086 |
| N-H | CSCOC(=O)[N]CNC(C)=O + [H] | 4.777 |
| C-H | CSCOC(=O)N[CH]NC(C)=O + [H] | 4.076 |
| N-H | CSCOC(=O)NC[N]C(C)=O + [H] | 4.769 |
| C-H | [CH2]C(=O)NCNC(=O)OCSC + [H] | 4.265 |

CSCOC(=O)NCO

| bond | radicals formed | bond dissociation enthalpy (eV) |
| --- | --- | --- |
| C-S | [CH3] + O=C(NCO)OC[S] | 3.198 |
| C-S | C[S] + [CH2]OC(=O)NCO | 3.138 |
| C-O | [CH2]SC + [O]C(=O)NCO | 3.579 |
| C-O | CSC[O] + O=[C]NCO | 4.258 |
| C-N | CSCO[C]=O + [NH]CO | 4.467 |
| C-N | CSCOC([NH])=O + [CH2]O | 4.280 |
| C-O | [CH2]NC(=O)OCSC + [OH] | 4.055 |
| C-H | [CH2]SCOC(=O)NCO + [H] | 4.107 |
| C-H | CS[CH]OC(=O)NCO + [H] | 4.215 |
| N-H | CSCOC(=O)[N]CO + [H] | 4.760 |
| C-H | CSCOC(=O)N[CH]O + [H] | 4.096 |
| O-H | CSCOC(=O)NC[O] + [H] | 4.662 |

CSCOC(=O)NCS

| bond | radicals formed | bond dissociation enthalpy (eV) |
| --- | --- | --- |
| C-S | [CH3] + O=C(NCS)OC[S] | 3.159 |
| C-S | C[S] + [CH2]OC(=O)NCS | 3.102 |
| C-O | [CH2]SC + [O]C(=O)NCS | 3.540 |
| C-O | CSC[O] + O=[C]NCS | 4.211 |
| C-N | CSCO[C]=O + [NH]CS | 4.377 |
| C-N | CSCOC([NH])=O + [CH2]S | 3.911 |
| C-S | [CH2]NC(=O)OCSC + [SH] | 2.980 |
| C-H | [CH2]SCOC(=O)NCS + [H] | 4.129 |
| C-H | CS[CH]OC(=O)NCS + [H] | 4.083 |
| N-H | CSCOC(=O)[N]CS + [H] | 4.690 |
| C-H | CSCOC(=O)N[CH]S + [H] | 4.013 |
| S-H | CSCOC(=O)NC[S] + [H] | 3.783 |